Bonds broken and formed, calculated (isolated molecules, 298.15 K, bond dissociation enthalpies in kcal/mol, ±0.5 kcal/mol)

C#CCC=CC#N + F → C#CCC=CF + C#N
Broken: C-C in C#CCC=CC#N 133.6, F-H in F 136.3
Formed: C-F in C#CCC=CF 124.1, C-H in C#N 126.3
ΔH = 269.9 - 250.4 = 19.5 kcal/mol

C#CCC=CC(=O)O + ClCl → O=C(O)C=CCl + C#CCCl
Broken: C-C in C#CCC=CC(=O)O 91.6, Cl-Cl in ClCl 57.8
Formed: C-Cl in O=C(O)C=CCl 95.5, C-Cl in C#CCCl 69.6
ΔH = 149.4 - 165.1 = -15.7 kcal/mol

C#CCC=CC(N)=O + O → NC(=O)C=CO + C#CC
Broken: C-C in C#CCC=CC(N)=O 90.5, O-H in O 118.6
Formed: C-O in NC(=O)C=CO 119.6, C-H in C#CC 91.5
ΔH = 209.1 - 211.1 = -2.0 kcal/mol

C#CCC=CC1CC1 + F → C#CF + CC=CC1CC1
Broken: C-C in C#CCC=CC1CC1 108.0, F-H in F 136.3
Formed: C-F in C#CF 129.6, C-H in CC=CC1CC1 85.1
ΔH = 244.3 - 214.7 = 29.6 kcal/mol

C#CCC=CN + BrBr → Br + C#CCC(Br)=CN
Broken: H-C in C#CCC=CN 111.9, Br-Br in BrBr 46.0
Formed: H-Br in Br 87.2, C-Br in C#CCC(Br)=CN 84.1
ΔH = 157.9 - 171.3 = -13.4 kcal/mol

C#CCC=CN(C)C + OO → C#CC(O)C=CN(C)C + O
Broken: C-H in C#CCC=CN(C)C 75.6, O-O in OO 50.1
Formed: C-O in C#CC(O)C=CN(C)C 69.6, H-O in O 118.6
ΔH = 125.7 - 188.2 = -62.5 kcal/mol

C#CCC=COc1ccccc1 + OO → OCC=COc1ccccc1 + C#CO
Broken: C-C in C#CCC=COc1ccccc1 108.4, O-O in OO 50.1
Formed: C-O in OCC=COc1ccccc1 77.9, C-O in C#CO 122.4
ΔH = 158.5 - 200.3 = -41.8 kcal/mol